Isomers, computed (gas phase, 298.15 K)

**C9H18O (±0.009 eV)**

isomer: relative enthalpy (eV)
CC(C)[C@H]1CC[C@@H]1CCO: 0.000
CC(C)[C@H]1CC[C@H]1CCO: 0.078

**C5H9ClN2O3 (±0.02 eV)**

CC(=O)NCOC(=O)NCCl: 0.000
N[C@H](CC(=O)O)C(=O)NCCl: 0.007
CC(=O)OCNC(=O)NCCl: 0.037

**C8H15NO2 (±0.02 eV)**

CC(C)[C@H]1CCN(C(=O)O)C1: 0.000
COC(=O)[C@H]1CCC[C@@H](C)N1: 0.697
CN(C)[C@H]1CCC[C@H]1C(=O)O: 0.759
CC(=O)CC[C@H](CN)CC=O: 1.290
COCC/C(=N\O)C1CCC1: 3.808

**C15H31N3O2S (±0.013 eV)**

CC(C)[C@H]1CC[C@H](N(O)C[C@@H]2CCCC[C@H](NO)S2)NC1: 0.000
CC(C)[C@H]1CC[C@H](N(O)C[C@H]2CCCC[C@@H](NO)S2)NC1: 0.048
CC(C)[C@H]1CC[C@H](N(O)C[C@H]2CCCC[C@H](NO)S2)NC1: 0.150
CC(C)[C@H]1CC[C@H](N(O)C[C@@H]2CCCC[C@@H](NO)S2)NC1: 0.203

**C3H8N2O2Si (±0.016 eV)**

NC(=O)/C(C[SiH3])=N/O: 0.000
NC(=O)[C@H](C[SiH3])N=O: 0.910
C/N=C(/C[SiH3])[N+](=O)[O-]: 2.449

**C17H21NO2 (±0.013 eV)**

C(=N/OCCc1occ2ccccc12)/C1CCCCC1: 0.000
C(=N\OCCc1occ2ccccc12)/C1CCCCC1: 0.009

**C8H13F3N2S (±0.01 eV)**

FC(F)(F)[C@H]1CCC[C@H]2NCS[C@H]2N1: 0.000
FC(F)(F)[C@H]1CCC[C@@H]2NCS[C@@H]2N1: 0.071
FC(F)(F)[C@H]1CCC[C@H]2NCS[C@@H]2N1: 0.117
FC(F)(F)[C@H]1CCC[C@@H]2NCS[C@H]2N1: 0.150

**C10H20N2O4S (±0.012 eV)**

ON[C@H](O)[C@H]1[C@H](O)[C@H]2CCS[C@@H]2CC[C@H]1NO: 0.000
ON[C@H](O)[C@H]1[C@@H](O)[C@H]2CCS[C@@H]2CC[C@@H]1NO: 0.081
ON[C@H](O)[C@H]1[C@H](O)[C@@H]2CCS[C@@H]2CC[C@H]1NO: 0.128
ON[C@H](O)[C@H]1[C@H](O)[C@@H]2CCS[C@H]2CC[C@H]1NO: 0.168